Reaction enthalpies from bond strengths (computed, gas phase, 298.15 K, bond dissociation enthalpies in kJ/mol, machine-learned potential, ±2 kJ/mol)

C#CC=CCc1ccc(Cl)cc1 + OO → C#CC=CO + OCc1ccc(Cl)cc1: ΔH -224.7 kJ/mol
  broken: C-C in C#CC=CCc1ccc(Cl)cc1 383.5, O-O in OO 209.5
  formed: C-O in C#CC=CO 481.5, C-O in OCc1ccc(Cl)cc1 336.2

O=C=NCC(=O)O + CCl → CCN=C=O + O=C(O)Cl: ΔH 2.4 kJ/mol
  broken: C-C in O=C=NCC(=O)O 356.8, C-Cl in CCl 349.7
  formed: C-C in CCN=C=O 352.1, C-Cl in O=C(O)Cl 352.0

O=CCC(=O)S + Cl → O=C(S)Cl + CC=O: ΔH 12.7 kJ/mol
  broken: C-C in O=CCC(=O)S 301.0, Cl-H in Cl 431.1
  formed: C-Cl in O=C(S)Cl 320.8, C-H in CC=O 398.6

C#CCC(O)C=CC(=O)CC(C)=O + [H][H] → C#CC + CC(=O)CC(=O)C=CCO: ΔH -23.9 kJ/mol
  broken: C-C in C#CCC(O)C=CC(=O)CC(C)=O 207.5, H-H in [H][H] 435.4
  formed: C-H in C#CC 382.9, C-H in CC(=O)CC(=O)C=CCO 283.9

COc1cnc(S)cn1 + Br → COc1cnc(Br)cn1 + S: ΔH 13.4 kJ/mol
  broken: C-S in COc1cnc(S)cn1 357.5, Br-H in Br 364.7
  formed: C-Br in COc1cnc(Br)cn1 328.3, S-H in S 380.5